**Deprotonation enthalpies, computed (isolated molecules, 298.15 K, machine-learned potential, ±2 kJ/mol)**

C#CCCC(O)(S)C#N:

ion formed: atom, deprotonation enthalpy (kJ/mol)
- C#CCCC(O)([S-])C#N: S, 1357.2
- C#CCCC([O-])(S)C#N: O, 1397.7
- [C-]#CCCC(O)(S)C#N: C, 1502.3

C=CC1CCCC1S:

- C=CC1CCCC1[S-]: S, 1466.7